# Computed conformers of NC(=O)[C@H]1CCC[C@H](C(F)(F)F)C1 (gas phase, atoms numbered as in the SMILES, hydrogens last, ±0.1 kcal/mol)

conformer: shape, relative energy (kcal/mol)
1: H14-N1-C2-O3 -169°; N1-C2-C4-C5 63°; C7-C8-C9-F10 -61°; C2 on C4 axial; C9 on C8 equatorial, 0.00
2: H14-N1-C2-O3 6°; N1-C2-C4-C5 176°; C7-C8-C9-F10 -62°; C2 on C4 axial; C9 on C8 equatorial, 0.46
3: H14-N1-C2-O3 -6°; N1-C2-C4-C5 138°; C7-C8-C9-F10 172°, 4.46
4: H14-N1-C2-O3 -174°; N1-C2-C4-C5 95°; C7-C8-C9-F10 -65°, 4.90